Calculated conformers (isolated molecules, atoms numbered as in the SMILES, hydrogens last, from a machine-learned potential, ±0.4 kJ/mol):

NC(=O)[C@]12CCO[C@H]1[C@H](O)CC2

conformer: shape | energy above the lowest (kJ/mol)
1: H13-N1-C2-O3 0°; N1-C2-C4-C5 -20°; C8-C9-O10-H21 -32°; hydrogen bond O10-H···O3 1.88 Å | 0.00
2: H13-N1-C2-O3 4°; N1-C2-C4-C5 168°; C8-C9-O10-H21 -174°; hydrogen bond N1-H···O10 1.98 Å | 0.46
3: H13-N1-C2-O3 -9°; N1-C2-C4-C5 57°; C8-C9-O10-H21 67° | 10.82
4: H13-N1-C2-O3 -10°; N1-C2-C4-C5 57°; C8-C9-O10-H21 177° | 14.12
5: H13-N1-C2-O3 0°; N1-C2-C4-C5 -38°; C8-C9-O10-H21 62° | 16.12

NC(=O)[C@]12CCO[C@H]1[C@@H](O)CC2

1: H13-N1-C2-O3 4°; N1-C2-C4-C5 -39°; C8-C9-O10-H21 -39°; hydrogen bond O10-H···O7 2.10 Å | 0.00
2: H13-N1-C2-O3 -170°; N1-C2-C4-C5 55°; C8-C9-O10-H21 -45° | 1.20
3: H13-N1-C2-O3 6°; N1-C2-C4-C5 -69°; C8-C9-O10-H21 -39°; hydrogen bond O10-H···O7 2.08 Å | 2.52
4: H13-N1-C2-O3 -3°; N1-C2-C4-C5 -32°; C8-C9-O10-H21 41°; hydrogen bond O10-H···O7 2.21 Å | 4.67
5: H13-N1-C2-O3 175°; N1-C2-C4-C5 67°; C8-C9-O10-H21 33°; hydrogen bond O10-H···O7 2.13 Å | 6.96

NC(=O)[C@]12CCO[C@@H]1[C@H](O)CC2

1: H13-N1-C2-O3 -15°; N1-C2-C4-C5 57°; C8-C9-O10-H21 68°; hydrogen bond N1-H···O7 2.07 Å | 0.00
2: H13-N1-C2-O3 -15°; N1-C2-C4-C5 57°; C8-C9-O10-H21 -166°; hydrogen bond N1-H···O7 2.07 Å | 2.76
3: H13-N1-C2-O3 -10°; N1-C2-C4-C5 106°; C8-C9-O10-H21 75°; hydrogen bond N1-H···O10 1.94 Å | 8.51
4: H13-N1-C2-O3 6°; N1-C2-C4-C5 -61°; C8-C9-O10-H21 -43°; hydrogen bond O10-H···O3 1.80 Å | 12.05

NC(=O)[C@]12CCO[C@@H]1[C@@H](O)CC2

1: H13-N1-C2-O3 -166°; N1-C2-C4-C5 66°; C8-C9-O10-H21 -70°; hydrogen bond N1-H···O7 2.00 Å | 0.00
2: H13-N1-C2-O3 -4°; N1-C2-C4-C5 -162°; C8-C9-O10-H21 -70° | 16.87
3: H13-N1-C2-O3 11°; N1-C2-C4-C5 -53°; C8-C9-O10-H21 -76° | 20.30

C#Cc1ccc(C(=O)O)o1

1: C5-C6-C7-O8 0°; C6-C7-O9-H14 -180° | 0.00
2: C5-C6-C7-O8 -179°; C6-C7-O9-H14 -180° | 0.64
3: C5-C6-C7-O8 0°; C6-C7-O9-H14 0° | 7.25
4: C5-C6-C7-O8 -179°; C6-C7-O9-H14 1° | 24.99

Cc1c(CO)cc(NB(O)O)nc1N(C#N)S(=O)(=O)c1nnco1

1: C2-C3-C4-O5 -69°; C3-C4-O5-H30 -59°; C6-C7-N8-B9 180°; C7-N8-B9-O10 178°; N8-B9-O10-H33 178°; hydrogen bond O11-H···N12 1.90 Å | 0.00
2: C2-C3-C4-O5 -74°; C3-C4-O5-H30 178°; C6-C7-N8-B9 -179°; C7-N8-B9-O10 -2°; N8-B9-O10-H33 -2°; hydrogen bond O10-H···N12 1.88 Å | 3.56
3: C2-C3-C4-O5 177°; C3-C4-O5-H30 179°; C6-C7-N8-B9 178°; C7-N8-B9-O10 170°; N8-B9-O10-H33 176° | 24.29
4: C2-C3-C4-O5 -175°; C3-C4-O5-H30 81°; C6-C7-N8-B9 -29°; C7-N8-B9-O10 -9°; N8-B9-O10-H33 -10° | 41.06